Computed acidities (gas phase, 298.15 K, machine-learned potential, ±1.8 kJ/mol):

C=C(C)CC#N:

ion formed      atom  deprotonation enthalpy (kJ/mol)
C=C(C)[CH-]C#N  C     1495

C=C(C)CC(C)=O:

ion formed          atom  deprotonation enthalpy (kJ/mol)
C=C(C)[CH-]C(C)=O   C     1486
C=C(C)CC([CH2-])=O  C     1527

C=C(C)N:

ion formed   atom  deprotonation enthalpy (kJ/mol)
C=C(C)[NH-]  N     1570

C=C(C)NC(C)=O:

ion formed          atom  deprotonation enthalpy (kJ/mol)
C=C(C)[N-]C(C)=O    N     1481
C=C(C)NC([CH2-])=O  C     1556